Conformers, computed (isolated molecules, atoms numbered as in the SMILES, hydrogens last, ±0.4 kJ/mol):

Cc1ccc(-c2cc(CO)no2)cc1:

| conformer | shape | relative energy (kJ/mol) |
| --- | --- | --- |
| 1 | C4-C5-C6-C7 -8°; C7-C8-C9-O10 -58°; C8-C9-O10-H23 -62° | 0.00 |
| 2 | C4-C5-C6-C7 -180°; C7-C8-C9-O10 -40°; C8-C9-O10-H23 179° | 4.79 |
| 3 | C4-C5-C6-C7 176°; C7-C8-C9-O10 -1°; C8-C9-O10-H23 -178° | 6.22 |

CO[C@H]1Nc2nc(NN)nnc2[C@H]1C(F)F:

| conformer | shape | relative energy (kJ/mol) |
| --- | --- | --- |
| 1 | C1-O2-C3-N4 75°; N6-C7-N8-N9 167°; C7-N8-N9-H23 -30°; C12-C13-C14-F15 -70° | 0.00 |
| 2 | C1-O2-C3-N4 75°; N6-C7-N8-N9 -167°; C7-N8-N9-H23 -81°; C12-C13-C14-F15 173° | 0.07 |
| 3 | C1-O2-C3-N4 76°; N6-C7-N8-N9 16°; C7-N8-N9-H23 -78°; C12-C13-C14-F15 -71° | 5.27 |
| 4 | C1-O2-C3-N4 150°; N6-C7-N8-N9 166°; C7-N8-N9-H23 -32°; C12-C13-C14-F15 -176° | 7.17 |
| 5 | C1-O2-C3-N4 151°; N6-C7-N8-N9 -167°; C7-N8-N9-H23 -81°; C12-C13-C14-F15 -176° | 7.46 |

CO[C@H]1Nc2nc(NN)nnc2[C@@H]1C(F)F:

| conformer | shape | relative energy (kJ/mol) |
| --- | --- | --- |
| 1 | C1-O2-C3-N4 70°; N6-C7-N8-N9 167°; C7-N8-N9-H23 83°; C12-C13-C14-F15 -179° | 0.00 |
| 2 | C1-O2-C3-N4 -59°; N6-C7-N8-N9 -167°; C7-N8-N9-H23 34°; C12-C13-C14-F15 -62° | 0.59 |
| 3 | C1-O2-C3-N4 164°; N6-C7-N8-N9 15°; C7-N8-N9-H23 37°; C12-C13-C14-F15 -63° | 3.51 |
| 4 | C1-O2-C3-N4 71°; N6-C7-N8-N9 -17°; C7-N8-N9-H23 78°; C12-C13-C14-F15 -180° | 4.61 |
| 5 | C1-O2-C3-N4 164°; N6-C7-N8-N9 -15°; C7-N8-N9-H23 76°; C12-C13-C14-F15 69° | 11.46 |

COCOC(=O)[C@H](C)N:

| conformer | shape | relative energy (kJ/mol) |
| --- | --- | --- |
| 1 | C1-O2-C3-O4 74°; O2-C3-O4-C5 -101°; C3-O4-C5-O6 -3°; O4-C5-C7-C8 -77°; C5-C7-N9-H19 54° | 0.00 |
| 2 | C1-O2-C3-O4 71°; O2-C3-O4-C5 -175°; C3-O4-C5-O6 -2°; O4-C5-C7-C8 -73°; C5-C7-N9-H19 54° | 2.94 |
| 3 | C1-O2-C3-O4 -70°; O2-C3-O4-C5 -180°; C3-O4-C5-O6 -1°; O4-C5-C7-C8 -74°; C5-C7-N9-H19 57° | 2.98 |
| 4 | C1-O2-C3-O4 -70°; O2-C3-O4-C5 -174°; C3-O4-C5-O6 -1°; O4-C5-C7-C8 -68°; C5-C7-N9-H19 62° | 3.17 |
| 5 | C1-O2-C3-O4 71°; O2-C3-O4-C5 -177°; C3-O4-C5-O6 0°; O4-C5-C7-C8 -39°; C5-C7-N9-H19 -158° | 7.65 |

CSC(=S)CB(O)O:

| conformer | shape | relative energy (kJ/mol) |
| --- | --- | --- |
| 1 | C1-S2-C3-S4 3°; S2-C3-C5-B6 83°; C3-C5-B6-O7 143°; C5-B6-O7-H14 178°; C5-B6-O8-H15 1° | 0.00 |
| 2 | C1-S2-C3-S4 3°; S2-C3-C5-B6 84°; C3-C5-B6-O7 143°; C5-B6-O7-H14 -4°; C5-B6-O8-H15 1° | 9.37 |
| 3 | C1-S2-C3-S4 178°; S2-C3-C5-B6 96°; C3-C5-B6-O7 47°; C5-B6-O7-H14 -3°; C5-B6-O8-H15 -178° | 10.03 |

COc1cccnc1Cl:

| conformer | shape | relative energy (kJ/mol) |
| --- | --- | --- |
| 1 | C1-O2-C3-C4 -1° | 0.00 |
| 2 | C1-O2-C3-C4 -100° | 8.74 |